Isomers, calculated (gas phase, 298.15 K, machine-learned potential, ±0.9 kJ/mol):

**C7H13NO3S**

isomer: ΔH relative to the lowest isomer listed (kJ/mol)
C=C[C@@H](OC(=O)CCN)[S@](C)=O: 0.0
C=C[C@@H](OC(=O)CCN)[S@@](C)=O: 2.6

**C4H7NO3**

CN(C=O)CC(=O)O: 0.0
COC(=N)CC(=O)O: 32.8
O=CCNCC(=O)O: 67.7
O=CCN(C=O)CO: 87.1
N=C(CO)OCC=O: 142.8
CC(=O)ONCC=O: 206.8

**C6H11NO2**

COC[C@@H](C=O)/C=C\N: 0.0
COC[C@@H](C=O)/C=C/N: 13.7

**C10H13OP**

C=C/C=C(/C(=O)C#CC)P(C)C: 0.0
C=C/C=C(\C(=O)C#CC)P(C)C: 11.1